Bond strengths (calculated, isolated molecules, 298.15 K, machine-learned potential, ±2 kJ/mol)

**CN(C[N+](=O)[O-])c1ccco1**

bond,radicals formed,bond dissociation enthalpy (kJ/mol)
C-H,CN(C[N+](=O)[O-])c1cc[c]o1 + [H],506.2
C-H,CN(C[N+](=O)[O-])c1[c]cco1 + [H],506.1
C-H,CN(C[N+](=O)[O-])c1c[c]co1 + [H],501.5
C-N,C[N]C[N+](=O)[O-] + [c]1ccco1,455.0
C-H,[CH2]N(C[N+](=O)[O-])c1ccco1 + [H],400.7
C-H,CN([CH][N+](=O)[O-])c1ccco1 + [H],374.8
C-N,C[N]c1ccco1 + [CH2][N+](=O)[O-],271.0
C-N,[CH3] + O=[N+]([O-])C[N]c1ccco1,269.8
C-N,[CH2]N(C)c1ccco1 + O=[N+][O-],230.1

**OB(O)CCOC1CC1**

bond,radicals formed,bond dissociation enthalpy (kJ/mol)
B-O,[OH] + O[B]CCOC1CC1,625.6
O-H,[O]B(O)CCOC1CC1 + [H],477.9
C-H,OB(O)CCOC1[CH]C1 + [H],460.0
C-B,O[B]O + [CH2]COC1CC1,437.8
C-H,OB(O)CCO[C]1CC1 + [H],431.7
C-H,OB(O)C[CH]OC1CC1 + [H],399.8
C-H,OB(O)[CH]COC1CC1 + [H],398.1
C-O,[O]CCB(O)O + [CH]1CC1,388.2
C-C,[CH2]B(O)O + [CH2]OC1CC1,348.5
C-O,[CH2]CB(O)O + [O]C1CC1,305.8

**CSCNc1cccc(C)c1**

bond,radicals formed,bond dissociation enthalpy (kJ/mol)
C-H,CSCNc1cc[c]c(C)c1 + [H],475.1
C-H,CSCNc1[c]ccc(C)c1 + [H],472.4
C-H,CSCNc1c[c]cc(C)c1 + [H],470.0
C-H,CSCNc1[c]c(C)ccc1 + [H],469.7
C-C,CSCNc1c[c]ccc1 + [CH3],431.2
C-N,CSC[NH] + Cc1c[c]ccc1,419.0
C-H,[CH2]SCNc1cccc(C)c1 + [H],393.9
C-H,[CH2]c1cccc(NCSC)c1 + [H],376.0
N-H,CSC[N]c1cccc(C)c1 + [H],370.1
C-H,CS[CH]Nc1cccc(C)c1 + [H],367.5
C-S,[CH3] + Cc1cccc(NC[S])c1,308.5
C-N,[CH2]SC + Cc1cccc([NH])c1,275.1
C-S,C[S] + [CH2]Nc1cccc(C)c1,270.7

**C#CN(O)c1ccco1**

bond,radicals formed,bond dissociation enthalpy (kJ/mol)
C-H,C#CN(O)c1[c]cco1 + [H],507.4
C-H,C#CN(O)c1cc[c]o1 + [H],502.7
C-H,C#CN(O)c1c[c]co1 + [H],501.5
C-H,[C]#CN(O)c1ccco1 + [H],478.3
C-N,[C]#C + O[N]c1ccco1,350.6
C-N,C#C[N]O + [c]1ccco1,336.6
O-H,C#CN([O])c1ccco1 + [H],314.1
N-O,C#C[N]c1ccco1 + [OH],125.5

**Cc1nc(Cc2ccccc2)cs1**

bond,radicals formed,bond dissociation enthalpy (kJ/mol)
C-H,Cc1nc(Cc2ccccc2)[c]s1 + [H],497.4
C-H,Cc1nc(Cc2cc[c]cc2)cs1 + [H],472.4
C-H,Cc1nc(Cc2[c]cccc2)cs1 + [H],472.0
C-H,Cc1nc(Cc2c[c]ccc2)cs1 + [H],471.1
C-C,[CH3] + [c]1nc(Cc2ccccc2)cs1,435.6
C-C,Cc1n[c]cs1 + [CH2]c1ccccc1,395.9
C-C,[CH2]c1csc(C)n1 + [c]1ccccc1,382.8
C-H,[CH2]c1nc(Cc2ccccc2)cs1 + [H],371.5
C-H,Cc1nc([CH]c2ccccc2)cs1 + [H],347.3

**C=CCSC#N**

bond,radicals formed,bond dissociation enthalpy (kJ/mol)
C-H,[CH]=CCSC#N + [H],468.8
C-H,C=[C]CSC#N + [H],453.6
C-S,C=CC[S] + [C]#N,428.0
C-C,[CH]=C + [CH2]SC#N,407.6
C-H,C=C[CH]SC#N + [H],355.8
C-S,[CH2]C=C + N#C[S],238.5